Reaction enthalpies from bond strengths, calculated (isolated molecules, 298.15 K, bond dissociation enthalpies in kcal/mol, ±0.5 kcal/mol)

C=CCSC=CS(C)(=O)=O + C (methane) → CCSC=CS(C)(=O)=O + C=C (ethylene): ΔH 5.4 kcal/mol
  broken: C-C in C=CCSC=CS(C)(=O)=O 95.4, C-H in C (methane) 104.7
  formed: C-C in CCSC=CS(C)(=O)=O 84.2, C-H in C=C (ethylene) 110.5

C=CCSC=C[N+](=O)[O-] + Cl (hydrogen chloride) → C=CCCl + O=[N+]([O-])C=CS: ΔH 7.4 kcal/mol
  broken: C-S in C=CCSC=C[N+](=O)[O-] 56.9, Cl-H in Cl (hydrogen chloride) 103.0
  formed: C-Cl in C=CCCl 69.4, S-H in O=[N+]([O-])C=CS 83.1

C=CCSC=C[Si](C)(C)C + CCl (chloromethane) → C=CC(C)SC=C[Si](C)(C)C + Cl (hydrogen chloride): ΔH -9.5 kcal/mol
  broken: C-H in C=CCSC=C[Si](C)(C)C 81.9, C-Cl in CCl (chloromethane) 83.6
  formed: C-C in C=CC(C)SC=C[Si](C)(C)C 72.0, H-Cl in Cl (hydrogen chloride) 103.0

C=CCSC=Cc1ccc([N+](=O)[O-])cc1 + ClCl (chlorine) → Cl (hydrogen chloride) + C=CCSC=Cc1ccc([N+](=O)[O-])c(Cl)c1: ΔH -22.1 kcal/mol
  broken: H-C in C=CCSC=Cc1ccc([N+](=O)[O-])cc1 115.3, Cl-Cl in ClCl (chlorine) 57.8
  formed: H-Cl in Cl (hydrogen chloride) 103.0, C-Cl in C=CCSC=Cc1ccc([N+](=O)[O-])c(Cl)c1 92.2

C=CSC(C#N)C=C + CCl (chloromethane) → C (methane) + C=CSC(Cl)(C#N)C=C: ΔH 1.1 kcal/mol
  broken: H-C in C=CSC(C#N)C=C 76.2, C-Cl in CCl (chloromethane) 83.6
  formed: H-C in C (methane) 104.7, C-Cl in C=CSC(Cl)(C#N)C=C 54.0